**Computed heats of reaction (gas phase, 298.15 K, ±0.6 kcal/mol)**

reaction,type,heat of reaction (kcal/mol),ΔG (kcal/mol),log10 K
C1CC2OCOC2CN1 + ClCl (chlorine) = ClC12CNCCC1OCO2 + Cl (hydrogen chloride),chlorination of a saturated carbon,-35.7,-35.0,25.6
C1CC2OCOC2CN1 + ClCl (chlorine) = ClC1OC2CCNCC2O1 + Cl (hydrogen chloride),chlorination of a saturated carbon,-36.1,-35.2,25.8
C1CC2OCOCC2CO1 + ClCl (chlorine) = ClC1OCC2COCCC2O1 + Cl (hydrogen chloride),chlorination of a saturated carbon,-34.6,-34.0,24.9
C1CC2OCOCC2CO1 + ClCl (chlorine) = ClC1COCC2COCOC12 + Cl (hydrogen chloride),chlorination of a saturated carbon,-24.5,-24.4,17.9
C1CC2OCSC2C1 + ClCl (chlorine) = ClC1OC2CCCC2S1 + Cl (hydrogen chloride),chlorination of a saturated carbon,-32.6,-32.0,23.4
C1CC2OCSC2C1 + ClCl (chlorine) = ClC12CCCC1OCS2 + Cl (hydrogen chloride),chlorination of a saturated carbon,-28.8,-28.1,20.6
C1CC2OCSC2C1 + OO (hydrogen peroxide) = O=S1COC2CCCC21 + O (water),oxidation of the sulfur atom with hydrogen peroxide,-49.2,-47.7,35.0